Bond dissociation enthalpies (calculated, isolated molecules, 298.15 K, ±0.5 kcal/mol)

CC(=O)Oc1cc(C)on1:

| bond | radicals formed | bond dissociation enthalpy (kcal/mol) |
| --- | --- | --- |
| C-O | acetyl radical (C[C]=O) + Cc1cc([O])no1 | 77.6 |
| C-H | [CH2]c1cc(OC(C)=O)no1 + hydrogen atom ([H]) | 90.2 |
| C-C | methyl radical ([CH3]) + Cc1cc(O[C]=O)no1 | 94.5 |
| C-H | [CH2]C(=O)Oc1cc(C)on1 + hydrogen atom ([H]) | 98.4 |
| C-O | CC([O])=O + Cc1c[c]no1 | 102.4 |
| C-C | CC(=O)Oc1c[c]on1 + methyl radical ([CH3]) | 112.9 |
| C-H | CC(=O)Oc1[c]c(C)on1 + hydrogen atom ([H]) | 121.5 |

CC(=O)Oc1cc(CN)no1:

| bond | radicals formed | bond dissociation enthalpy (kcal/mol) |
| --- | --- | --- |
| C-O | acetyl radical (C[C]=O) + NCc1cc([O])on1 | 64.3 |
| C-N | [CH2]c1cc(OC(C)=O)on1 + amino radical ([NH2]) | 76.3 |
| C-H | CC(=O)Oc1cc([CH]N)no1 + hydrogen atom ([H]) | 83.0 |
| C-C | methyl radical ([CH3]) + NCc1cc(O[C]=O)on1 | 96.0 |
| C-H | [CH2]C(=O)Oc1cc(CN)no1 + hydrogen atom ([H]) | 98.0 |
| N-H | CC(=O)Oc1cc(C[NH])no1 + hydrogen atom ([H]) | 100.7 |
| C-C | CC(=O)Oc1c[c]no1 + [CH2]N | 101.0 |
| C-O | CC([O])=O + NCc1c[c]on1 | 104.9 |
| C-H | CC(=O)Oc1[c]c(CN)no1 + hydrogen atom ([H]) | 121.7 |

CC(=O)Oc1cc(CN)on1:

| bond | radicals formed | bond dissociation enthalpy (kcal/mol) |
| --- | --- | --- |
| C-N | [CH2]c1cc(OC(C)=O)no1 + amino radical ([NH2]) | 73.0 |
| C-O | acetyl radical (C[C]=O) + NCc1cc([O])no1 | 78.1 |
| C-H | CC(=O)Oc1cc([CH]N)on1 + hydrogen atom ([H]) | 80.8 |
| C-C | methyl radical ([CH3]) + NCc1cc(O[C]=O)no1 | 94.9 |
| C-H | [CH2]C(=O)Oc1cc(CN)on1 + hydrogen atom ([H]) | 98.6 |
| N-H | CC(=O)Oc1cc(C[NH])on1 + hydrogen atom ([H]) | 101.0 |
| C-O | CC([O])=O + NCc1c[c]no1 | 102.6 |
| C-C | CC(=O)Oc1c[c]on1 + [CH2]N | 104.2 |
| C-H | CC(=O)Oc1[c]c(CN)on1 + hydrogen atom ([H]) | 121.6 |

CC(=O)Oc1cc(CO)no1:

| bond | radicals formed | bond dissociation enthalpy (kcal/mol) |
| --- | --- | --- |
| C-O | acetyl radical (C[C]=O) + [O]c1cc(CO)no1 | 65.2 |
| C-H | CC(=O)Oc1cc([CH]O)no1 + hydrogen atom ([H]) | 83.1 |
| C-O | [CH2]c1cc(OC(C)=O)on1 + hydroxyl radical ([OH]) | 84.0 |
| C-C | methyl radical ([CH3]) + O=[C]Oc1cc(CO)no1 | 96.5 |
| C-H | [CH2]C(=O)Oc1cc(CO)no1 + hydrogen atom ([H]) | 98.3 |
| C-C | CC(=O)Oc1c[c]no1 + [CH2]O | 104.4 |
| C-O | CC([O])=O + OCc1c[c]on1 | 105.3 |
| O-H | CC(=O)Oc1cc(C[O])no1 + hydrogen atom ([H]) | 106.2 |
| C-H | CC(=O)Oc1[c]c(CO)no1 + hydrogen atom ([H]) | 122.2 |

CC(=O)Oc1cc(N(C)C)no1:

| bond | radicals formed | bond dissociation enthalpy (kcal/mol) |
| --- | --- | --- |
| C-O | acetyl radical (C[C]=O) + CN(C)c1cc([O])on1 | 63.1 |
| C-N | C[N]c1cc(OC(C)=O)on1 + methyl radical ([CH3]) | 75.8 |
| C-H | [CH2]N(C)c1cc(OC(C)=O)on1 + hydrogen atom ([H]) | 92.2 |
| C-C | methyl radical ([CH3]) + CN(C)c1cc(O[C]=O)on1 | 96.1 |
| C-H | [CH2]C(=O)Oc1cc(N(C)C)no1 + hydrogen atom ([H]) | 98.2 |
| C-N | CC(=O)Oc1c[c]no1 + C[N]C | 102.8 |
| C-O | CC([O])=O + CN(C)c1c[c]on1 | 105.2 |
| C-H | CC(=O)Oc1[c]c(N(C)C)no1 + hydrogen atom ([H]) | 121.0 |

CC(=O)Oc1cc(N(C)C)on1:

| bond | radicals formed | bond dissociation enthalpy (kcal/mol) |
| --- | --- | --- |
| C-N | C[N]c1cc(OC(C)=O)no1 + methyl radical ([CH3]) | 69.0 |
| C-O | acetyl radical (C[C]=O) + CN(C)c1cc([O])no1 | 75.3 |
| C-H | [CH2]N(C)c1cc(OC(C)=O)no1 + hydrogen atom ([H]) | 92.6 |
| C-C | methyl radical ([CH3]) + CN(C)c1cc(O[C]=O)no1 | 93.9 |
| C-H | [CH2]C(=O)Oc1cc(N(C)C)on1 + hydrogen atom ([H]) | 98.4 |
| C-O | CC([O])=O + CN(C)c1c[c]no1 | 102.0 |
| C-N | CC(=O)Oc1c[c]on1 + C[N]C | 106.3 |
| C-H | CC(=O)Oc1[c]c(N(C)C)on1 + hydrogen atom ([H]) | 121.5 |